## Calculated reaction energies (gas phase, 298.15 K, ±0.03 eV)

reaction	type	heat of reaction (eV)	ΔG (eV)
CN(C)c1cscc1C(N)=O + C -> Cc1cscc1N(C)C + NC=O	exchange of groups with methane	0.465	0.337
CN(C)c1cscc1C(N)=O + O[N+](=O)[O-] -> CN(C)c1c(C(N)=O)csc1[N+](=O)[O-] + O	nitration of the aromatic ring with nitric acid	-0.985	-0.936
CN(C)c1cscc1C(N)=O + ClCl -> CN(C)c1c(C(N)=O)csc1Cl + Cl	chlorination of the aromatic ring	-1.038	-1.043
CN(C)c1cscc1C(N)=O + O -> CN(C)c1cscc1C(=O)O + N	hydrolysis of the C(=O)-N bond	0.097	0.105
CN=C(C)COC + [H][H] -> CNC(C)COC	hydrogenation of the C=N bond	-0.945	-0.521
CN=C(C)COC + ClCl -> CN=C(CCl)COC + Cl	chlorination of a saturated carbon	-1.112	-1.074
CN=C(C)COC + C -> CC=NC + CCOC	exchange of groups with methane	0.134	0.082
CN=C(C)COC + ClCl -> COCC(C)=NCCl + Cl	chlorination of a saturated carbon	-1.253	-1.211
O=P(O)(O)OCCCCc1ccccc1 + O[N+](=O)[O-] -> O=[N+]([O-])c1ccccc1CCCCOP(=O)(O)O + O	nitration of the aromatic ring with nitric acid	-1.323	-1.219
O=P(O)(O)OCCCCc1ccccc1 + C -> CCCOP(=O)(O)O + CCc1ccccc1	exchange of groups with methane	0.186	-0.009
O=P(O)(O)OCCCCc1ccccc1 + ClCl -> O=P(O)(O)OCCC(Cl)Cc1ccccc1 + Cl	chlorination of a saturated carbon	-1.395	-1.365
O=P(O)(O)OCCCCc1ccccc1 + C -> CCCCc1ccccc1 + COP(=O)(O)O	exchange of groups with methane	0.321	0.110
O=C(O)c1cc(CO)no1 + ClCl -> O=C(O)c1cc(C(O)Cl)no1 + Cl	chlorination of a saturated carbon	-1.366	-1.324
O=C(O)c1cc(CO)no1 -> O=Cc1cc(C(=O)O)on1 + [H][H]	loss of hydrogen from the alcohol	0.782	0.420
O=C(O)c1cc(CO)no1 + ClCl -> O=C(O)c1onc(CO)c1Cl + Cl	chlorination of the aromatic ring	-1.019	-0.987
CC(C)(C)C1CCC(CN)CC1[N+](=O)[O-] + C -> CC1CCC(C(C)(C)C)C([N+](=O)[O-])C1 + CN	exchange of groups with methane	0.226	0.143
CC(C)(C)C1CCC(CN)CC1[N+](=O)[O-] + ClCl -> CC(C)(C)C1CCC(CN)CC1(Cl)[N+](=O)[O-] + Cl	chlorination of a saturated carbon	-1.072	-1.012
CC(C)(C)C1CCC(CN)CC1[N+](=O)[O-] + ClCl -> CC(C)(C)C1CCC(Cl)(CN)CC1[N+](=O)[O-] + Cl	chlorination of a saturated carbon	-1.284	-1.240
CC(C)(C)C1CCC(CN)CC1[N+](=O)[O-] + 3 [H][H] -> CC(C)(C)C1CCC(CN)CC1N + 2 O	reduction of the nitro group with hydrogen	-4.374	-4.232
COC(=O)COC(=O)OC + O -> COC(=O)CO + COC(=O)O	hydrolysis of the C(=O)-O bond	0.033	-0.039
COC(=O)COC(=O)OC + ClCl -> COC(=O)OC(Cl)C(=O)OC + Cl	chlorination of a saturated carbon	-1.062	-1.040
COC(=O)COC(=O)OC + ClCl -> COC(=O)OCC(=O)OCCl + Cl	chlorination of a saturated carbon	-1.171	-1.138
COC(=O)COC(=O)OC + C -> COC(=O)OC + COC(C)=O	exchange of groups with methane	0.063	-0.053
CC(=O)C1C(F)(F)NC2SCCC21[N+](=O)[O-] + 3 [H][H] -> CC(=O)C1C(F)(F)NC2SCCC21N + 2 O	reduction of the nitro group with hydrogen	-4.700	-4.557
CC(=O)C1C(F)(F)NC2SCCC21[N+](=O)[O-] + C#N -> CC(O)(C#N)C1C(F)(F)NC2SCCC21[N+](=O)[O-]	addition of hydrogen cyanide to the carbonyl group	-0.357	0.206
CC(=O)C1C(F)(F)NC2SCCC21[N+](=O)[O-] + CO -> COC(C)(O)C1C(F)(F)NC2SCCC21[N+](=O)[O-]	addition of methanol to the carbonyl group	-0.219	0.415
CC(=O)C1C(F)(F)NC2SCCC21[N+](=O)[O-] + ClCl -> CC(=O)C1C(F)(F)NC2SCC(Cl)C21[N+](=O)[O-] + Cl	chlorination of a saturated carbon	-1.000	-0.940
Oc1cscc1-c1ccccc1 + O[N+](=O)[O-] -> O=[N+]([O-])c1ccccc1-c1cscc1O + O	nitration of the aromatic ring with nitric acid	-1.158	-1.082
Oc1cscc1-c1ccccc1 + ClCl -> Oc1cscc1-c1ccccc1Cl + Cl	chlorination of the aromatic ring	-1.231	-1.198
Oc1cscc1-c1ccccc1 + O[N+](=O)[O-] -> O=[N+]([O-])c1cccc(-c2cscc2O)c1 + O	nitration of the aromatic ring with nitric acid	-1.297	-1.229
Oc1cscc1-c1ccccc1 + ClCl -> Oc1cscc1-c1cccc(Cl)c1 + Cl	chlorination of the aromatic ring	-1.265	-1.238